Electron affinities of radicals, computed (isolated molecules, 298.15 K, machine-learned potential, ±0.02 eV)

| radical | anion | electron affinity (eV) |
| --- | --- | --- |
| COCCC[CH]C(C)=O | COCCC[CH-]C(C)=O | 1.744 |
| [CH2]C(=O)CCCCOC | [CH2-]C(=O)CCCCOC | 1.909 |
| O=CC1CC[N]C1Cc1ncc[nH]1 | O=CC1CC[N-]C1Cc1ncc[nH]1 | 2.000 |
| O=C[C]1CCNC1Cc1ncc[nH]1 | O=C[C-]1CCNC1Cc1ncc[nH]1 | 2.608 |
| O=CC1CCNC1CC1=NC=C[N]1 | O=CC1CCNC1Cc1ncc[n-]1 | 3.072 |